Calculated forces (±0.009 eV/Å), one bond to hydrogen stretched or pressed. Atoms in the order of the SMILES, hydrogens last

molecule                             bond     relaxed length (Å)  length (Å)  force on H, away from its neighbour (eV/Å)  energy above the relaxed shape (eV)
C[Si](C)(C)C[C@@](N)(C#N)S(C)(=O)=O  C11–H27  1.086               0.998       3.850                                       0.155
CO[C@@](O)(Cc1ccncc1)C(F)(F)F        C7–H22   1.081               1.189       -2.815                                      0.169